Reaction thermochemistry (calculated, gas phase, 298.15 K, from a machine-learned potential, ±2 kJ/mol)

reaction: ΔH (kJ/mol)
CC(N)F + methane (C) ⇌ ethane (CC) + NCF: 33
CC(N)F + chlorine (ClCl) ⇌ NC(F)CCl + hydrogen chloride (Cl): -110
CC(N)F + chlorine (ClCl) ⇌ CC(N)(F)Cl + hydrogen chloride (Cl): -128
COCCC(C)C + methane (C) ⇌ ethane (CC) + CCCCOC: 17
COCCC(C)C + chlorine (ClCl) ⇌ COCC(Cl)C(C)C + hydrogen chloride (Cl): -130
COCCC(C)C + chlorine (ClCl) ⇌ CC(C)CCOCCl + hydrogen chloride (Cl): -138
COCCC(C)C + methane (C) ⇌ CCC(C)C + dimethyl ether (COC): 25
COCC(C)(C)C(C)C + methane (C) ⇌ CC(C)C(C)C + CCOC: 17
COCC(C)(C)C(C)C + methane (C) ⇌ ethane (CC) + CCC(C)(C)COC: 9
COCC(C)(C)C(C)C + chlorine (ClCl) ⇌ COCC(C)(C)C(C)CCl + hydrogen chloride (Cl): -120
COCC(C)(C)C(C)C + chlorine (ClCl) ⇌ COC(Cl)C(C)(C)C(C)C + hydrogen chloride (Cl): -142
COC(=O)C[N+](=O)[O-] + 3 hydrogen ([H][H]) ⇌ COC(=O)CN + 2 water (O): -458
COC(=O)C[N+](=O)[O-] + water (O) ⇌ methanol (CO) + O=C(O)C[N+](=O)[O-]: 24
COC(=O)C[N+](=O)[O-] + methane (C) ⇌ methyl acetate (COC(C)=O) + nitromethane (C[N+](=O)[O-]): -10
COC(=O)C[N+](=O)[O-] + chlorine (ClCl) ⇌ COC(=O)C(Cl)[N+](=O)[O-] + hydrogen chloride (Cl): -89
COC(=O)C[N+](=O)[O-] + methane (C) ⇌ CC[N+](=O)[O-] + methyl formate (COC=O): 11
COC(=O)C[N+](=O)[O-] + chlorine (ClCl) ⇌ O=C(C[N+](=O)[O-])OCCl + hydrogen chloride (Cl): -113
OC1CCC(O)CC1 + chlorine (ClCl) ⇌ OC1CCC(O)C(Cl)C1 + hydrogen chloride (Cl): -137
OC1CCC(O)CC1 ⇌ OC1CC=CCC1 + water (O): 44
OC1CCC(O)CC1 + chlorine (ClCl) ⇌ OC1CCC(O)(Cl)CC1 + hydrogen chloride (Cl): -153
OC1CCC(O)CC1 ⇌ O=C1CCC(O)CC1 + hydrogen ([H][H]): 62
CC1CC(S)OC1=O + chlorine (ClCl) ⇌ CC1CC(S)(Cl)OC1=O + hydrogen chloride (Cl): -119
CC1CC(S)OC1=O + chlorine (ClCl) ⇌ CC1(Cl)CC(S)OC1=O + hydrogen chloride (Cl): -118